# Computed conformers (gas phase, atoms numbered as in the SMILES, hydrogens last, from a machine-learned potential, ±0.4 kJ/mol)

## COc1nc([N+](=O)[O-])c[nH]1

conformer: shape | energy above the lowest (kJ/mol)
1: C1-O2-C3-N4 0°; N4-C5-N6-O7 -179° | 0.0
2: C1-O2-C3-N4 179°; N4-C5-N6-O7 -180° | 27.4

## CS(=O)(=O)c1c[nH]c(-c2ccccc2)n1

1: C1-S2-C5-C6 122°; N7-C8-C9-C10 -17° | 0.0
2: C1-S2-C5-C6 0°; N7-C8-C9-C10 180° | 23.2